Computed positions (Å) and forces (eV/Å, ±0.009), distorted molecules. Atoms in the order of the SMILES, hydrogens last

# CN(CC(F)(F)F)C(=O)CP(C)C

Energy above the relaxed shape: 0.15 eV

26
positions, forces
C -0.97 1.81 -0.05 -0.01 0.02 0.00
N 0.34 1.27 0.29 0.04 -0.10 -0.05
C 1.26 2.10 1.02 1.65 -1.53 -2.63
C 1.89 3.17 0.15 0.05 -0.09 -0.05
F 0.98 4.04 -0.30 -0.02 0.01 0.01
F 2.79 3.87 0.86 0.00 0.01 0.02
F 2.51 2.65 -0.91 0.02 0.01 -0.03
C 0.78 0.04 -0.12 -0.09 0.02 -0.03
O 1.89 -0.38 0.18 0.06 -0.01 0.02
C -0.18 -0.81 -0.91 0.01 0.02 0.01
P -1.35 -1.72 0.21 0.00 -0.01 0.01
C -0.15 -2.84 1.03 -0.02 0.01 0.01
C -2.04 -2.88 -1.04 0.01 0.04 -0.03
H -1.21 2.61 0.65 0.00 0.00 -0.01
H -1.73 1.04 0.04 0.00 0.00 0.01
H -0.99 2.23 -1.06 0.00 0.00 0.00
H 2.06 1.47 1.41 0.04 -0.03 -0.05
H 0.80 2.56 1.78 -1.73 1.68 2.79
H 0.43 -1.52 -1.47 0.01 -0.01 0.00
H -0.77 -0.22 -1.61 0.00 0.00 0.00
H 0.51 -2.26 1.68 0.01 0.01 0.01
H -0.70 -3.55 1.65 0.00 0.00 0.00
H 0.46 -3.38 0.31 0.01 -0.01 -0.02
H -2.66 -2.33 -1.74 0.01 -0.01 0.02
H -2.67 -3.61 -0.53 -0.01 -0.02 0.01
H -1.25 -3.40 -1.58 -0.01 0.00 0.00

Bond to hydrogen, length, relaxed length, force on H away from its neighbour:
C1–H14 1.09 1.09 -0.01
C1–H15 1.09 1.09 0.00
C1–H16 1.09 1.09 0.00
C3–H17 1.09 1.09 0.03
C3–H18 1.00 1.09 3.69
C10–H19 1.09 1.09 0.01
C10–H20 1.09 1.09 0.00
C12–H21 1.09 1.09 0.02
C12–H22 1.09 1.09 0.00
C12–H23 1.09 1.09 0.02
C13–H24 1.08 1.08 -0.02
C13–H25 1.09 1.09 0.02
C13–H26 1.09 1.09 -0.01

# CC#C[C@@H]1C(=O)OC[C@@H]1C(N)=O

Energy above the relaxed shape: 1.04 eV

21
positions, forces
C 1.86 2.82 0.31 -0.05 0.01 0.00
C 1.38 1.48 -0.02 0.01 -0.02 -0.02
C 0.99 0.38 -0.30 0.00 0.02 -0.08
C 0.49 -0.95 -0.64 -0.65 0.10 -0.04
C 0.15 -0.98 -2.14 -1.18 0.17 -2.16
O 0.91 -1.12 -3.05 -1.40 0.20 1.01
O -1.44 -0.79 -2.34 6.22 -1.01 -0.77
C -1.83 -0.66 -1.04 -2.59 0.49 1.02
C -0.88 -1.28 -0.03 0.11 -0.14 -0.41
C -1.20 -0.84 1.39 -0.22 0.08 -0.08
N -0.17 -0.88 2.28 0.05 -0.01 0.06
O -2.34 -0.57 1.71 0.14 -0.04 0.03
H 1.16 3.33 0.97 0.01 -0.01 -0.01
H 1.96 3.42 -0.60 0.00 -0.01 0.01
H 2.83 2.77 0.79 0.03 0.00 0.01
H 1.24 -1.71 -0.45 -0.03 -0.01 -0.15
H -1.99 0.40 -0.85 -0.06 0.08 0.51
H -2.79 -1.16 -1.10 -0.42 0.09 1.08
H -1.01 -2.36 -0.05 0.02 0.00 -0.01
H 0.77 -0.76 1.94 0.01 0.01 0.01
H -0.37 -0.51 3.19 0.00 0.00 -0.01

Bond to hydrogen, length, relaxed length, force on H away from its neighbour:
C1–H13 1.09 1.09 -0.02
C1–H14 1.09 1.09 -0.01
C1–H15 1.08 1.08 0.03
C4–H16 1.08 1.08 -0.04
C8–H17 1.09 1.09 0.18
C8–H18 1.08 1.08 0.27
C9–H19 1.09 1.09 0.00
N11–H20 1.01 1.01 0.01
N11–H21 1.00 1.00 -0.01

# O=P(O)(O)CS

Energy above the relaxed shape: 5.44 eV

11
positions, forces
O -1.45 0.62 0.74 -11.87 7.26 2.54
P -0.34 0.02 0.41 13.87 -11.82 4.15
O -0.37 -1.83 1.07 7.31 4.77 -5.96
O 0.99 0.18 1.48 -2.85 -3.86 -3.58
C 0.25 -0.16 -1.20 12.11 8.02 9.19
S 0.78 1.54 -1.64 -0.19 -0.05 -0.15
H -1.12 -1.97 1.45 -7.39 -1.09 3.59
H 1.17 1.02 1.71 0.85 4.48 1.07
H -0.42 -0.40 -1.63 -14.82 -5.57 -10.54
H 1.04 -0.78 -1.23 2.82 -2.26 -0.15
H -0.41 2.07 -1.31 0.15 0.12 -0.16

Bond to hydrogen, length, relaxed length, force on H away from its neighbour:
O3–H7 0.85 0.97 8.28
O4–H8 0.89 0.97 4.68
C5–H9 0.83 1.08 19.00
C5–H10 1.00 1.08 3.62
S6–H11 1.34 1.34 -0.12

# C#CC[C@@H]1C[C@H]1/C=C/O

Energy above the relaxed shape: 7.97 eV

19
positions, forces
C 3.18 -0.53 -1.13 -1.48 2.16 -1.50
C 2.21 0.24 -1.50 9.15 -5.61 3.10
C 1.23 1.14 -1.49 -4.70 4.68 -1.99
C 0.12 0.95 -0.48 -4.15 5.15 -13.38
C 0.36 0.62 0.68 11.32 9.57 23.82
C -0.11 -0.39 0.14 -6.40 -13.06 -6.87
C -1.59 -0.67 0.42 0.02 -2.96 -3.56
C -2.18 -0.60 1.60 -6.04 -3.99 -6.95
O -3.56 -1.07 1.78 0.98 -1.02 -2.24
H 4.20 -1.05 -0.99 -2.66 1.02 -0.42
H 1.38 2.32 -1.72 0.54 -2.65 0.96
H 0.72 0.85 -2.37 -0.92 0.28 -1.49
H -0.83 1.62 -0.76 2.12 -1.73 0.68
H 1.66 0.57 1.06 -3.65 0.19 -1.07
H -0.16 1.29 1.68 1.36 -2.30 -2.61
H 0.50 -1.39 -0.28 -1.50 3.04 1.37
H -2.15 -1.33 -0.54 1.38 2.17 2.93
H -1.80 -0.28 2.40 2.80 2.72 6.50
H -3.91 -1.67 0.96 1.84 2.37 2.74

Bond to hydrogen, length, relaxed length, force on H away from its neighbour:
C1–H10 1.15 1.07 -2.86
C3–H11 1.21 1.09 -2.70
C3–H12 1.06 1.10 1.61
C4–H13 1.20 1.07 -2.81
C5–H14 1.36 1.08 -3.81
C5–H15 1.31 1.08 -3.71
C6–H16 1.24 1.09 -3.64
C7–H17 1.29 1.08 -3.88
C8–H18 0.94 1.08 7.58
O9–H19 1.07 0.96 -4.01

# C[S@@](=O)[C@H]1N[C@H]1Br

Energy above the relaxed shape: 0.54 eV

13
positions, forces
C 1.26 -1.28 -0.84 1.66 -0.80 -0.79
S 1.09 -0.35 0.68 2.64 3.13 -0.68
O 2.26 0.71 0.63 -2.22 -2.45 0.39
C -0.27 0.65 0.07 0.46 -0.57 -1.34
N -1.52 -0.18 0.05 -1.10 1.59 -1.25
C -1.40 1.00 0.88 0.98 -1.57 2.22
Br -1.32 0.62 2.81 -0.19 0.27 -0.60
H 1.47 -0.59 -1.69 -0.11 -0.33 0.74
H 0.38 -1.87 -1.05 -0.23 -0.10 0.15
H 2.17 -1.98 -0.73 -1.35 1.12 0.00
H -0.01 1.32 -0.79 -0.09 -0.80 0.82
H -2.12 0.09 -0.76 0.72 -0.60 0.75
H -1.83 1.93 0.72 -1.17 1.11 -0.40

Bond to hydrogen, length, relaxed length, force on H away from its neighbour:
C1–H8 1.11 1.08 -0.79
C1–H9 1.08 1.09 0.21
C1–H10 1.15 1.08 -1.74
C4–H11 1.12 1.08 -1.13
N5–H12 1.04 1.01 -1.15
C6–H13 1.04 1.08 1.54

# O=C(CCF)O/N=C\F

Energy above the relaxed shape: 0.24 eV

14
positions, forces
O 1.20 -0.91 -0.87 -1.97 1.74 1.54
C 0.37 -0.18 -0.31 2.28 -2.38 -2.35
C 0.67 0.76 0.78 1.42 1.80 -0.83
C 1.71 0.27 1.73 0.62 -0.92 0.52
F 1.19 -0.78 2.48 -0.14 0.16 0.02
O -0.92 -0.07 -0.70 -0.48 0.31 0.23
N -1.24 -0.85 -1.81 -0.80 -0.07 -0.26
C -2.48 -0.73 -2.11 2.26 0.34 1.23
F -3.32 0.04 -1.47 -0.51 0.23 0.14
H 1.07 1.71 0.30 -0.43 -1.18 0.43
H -0.22 1.08 1.27 -1.01 0.16 0.75
H 2.58 -0.17 1.22 -0.34 0.48 -0.05
H 2.04 1.04 2.44 -0.11 0.00 -0.23
H -2.82 -1.29 -2.92 -0.80 -0.64 -1.14

Bond to hydrogen, length, relaxed length, force on H away from its neighbour:
C3–H10 1.14 1.09 -1.32
C3–H11 1.07 1.08 1.24
C4–H12 1.10 1.09 -0.44
C4–H13 1.10 1.10 -0.18
C8–H14 1.04 1.08 1.49

# C=C(C)C(=S)CC(=O)O

Energy above the relaxed shape: 3.22 eV

17
positions, forces
C -0.70 -0.89 -1.01 -6.93 -1.12 -10.55
C -0.27 -1.16 0.07 5.43 3.43 11.82
C -0.82 -1.92 1.16 -0.59 -5.86 1.00
C 0.81 -0.07 0.68 -0.11 -3.33 -1.89
S 1.58 -0.26 2.07 -0.05 0.12 0.94
C 1.32 0.80 -0.36 -0.54 2.80 -4.03
C 0.25 1.95 -0.75 1.31 0.00 -0.83
O -0.07 2.45 -1.82 0.49 -1.43 1.77
O -0.09 2.44 0.44 -4.14 3.54 -0.61
H -1.60 -1.53 -1.36 1.09 0.76 0.51
H -0.45 -0.28 -1.82 1.02 1.11 -0.41
H 0.01 -2.77 1.38 -1.71 2.09 0.34
H -1.26 -1.52 2.14 1.24 0.05 -1.74
H -1.61 -2.62 0.73 0.54 1.05 0.51
H 1.60 0.36 -1.37 -0.65 -0.29 1.32
H 2.18 1.41 -0.17 0.38 0.04 0.93
H -0.87 3.22 0.21 3.22 -2.95 0.92

Bond to hydrogen, length, relaxed length, force on H away from its neighbour:
C1–H10 1.16 1.08 -1.42
C1–H11 1.04 1.08 1.21
C3–H12 1.21 1.09 -2.58
C3–H13 1.15 1.09 -1.95
C3–H14 1.14 1.09 -1.21
C6–H15 1.14 1.09 -1.22
C6–H16 1.07 1.10 0.49
O9–H17 1.13 0.97 -4.46

# CP(C)c1cccnc1Cl

Energy above the relaxed shape: 0.37 eV

19
positions, forces
C 0.36 1.44 -1.93 -0.03 0.02 0.00
P -1.09 0.78 -1.02 0.06 -0.04 0.01
C -1.26 2.12 0.24 -0.02 -0.02 0.02
C -0.30 -0.51 0.00 0.61 0.54 -0.69
C 1.04 -0.88 -0.12 -0.58 0.43 -0.20
C 1.56 -1.93 0.65 -0.13 -0.61 0.60
C 0.71 -2.58 1.53 -0.93 1.06 -0.65
N -0.62 -2.17 1.61 3.69 -5.72 3.97
C -1.04 -1.27 0.92 -1.77 3.91 -2.98
Cl -2.73 -0.90 1.14 -0.60 0.32 -0.10
H 1.17 1.75 -1.27 0.01 0.00 0.01
H 0.72 0.72 -2.65 0.01 -0.02 -0.02
H 0.01 2.32 -2.48 0.01 0.01 0.00
H -2.01 1.84 0.97 0.01 0.01 -0.01
H -0.31 2.31 0.74 0.01 0.01 -0.01
H -1.58 3.02 -0.27 0.00 0.01 0.00
H 1.69 -0.37 -0.81 -0.01 0.01 -0.01
H 2.59 -2.22 0.56 0.03 -0.01 -0.01
H 1.06 -3.39 2.14 -0.36 0.07 0.06

Bond to hydrogen, length, relaxed length, force on H away from its neighbour:
C1–H11 1.09 1.09 0.01
C1–H12 1.08 1.08 0.03
C1–H13 1.10 1.10 0.00
C3–H14 1.08 1.08 -0.02
C3–H15 1.09 1.09 0.01
C3–H16 1.08 1.08 0.01
C5–H17 1.08 1.08 0.01
C6–H18 1.07 1.07 0.03
C7–H19 1.07 1.07 -0.14